Computed electron affinities of radicals (gas phase, 298.15 K, from a machine-learned potential, ±2 kJ/mol)

radical: anion | electron affinity (kJ/mol)
COc1ncc([NH])cn1: COc1ncc([NH-])cn1 | 181.0
[C]#CCC=NCC(=C)C: [C-]#CCC=NCC(=C)C | 299.6